Bond strengths, computed (isolated molecules, 298.15 K, ±0.6 kcal/mol)

**CS(=O)(=O)CNc1cccc(S)c1**

bond: radicals formed; bond dissociation enthalpy (kcal/mol)
C-S: [CH3] + O=[S](=O)CNc1cccc(S)c1; 68.6
C-S: C[S](=O)=O + [CH2]Nc1cccc(S)c1; 63.4
C-N: [CH2]S(C)(=O)=O + [NH]c1cccc(S)c1; 76.8
C-N: CS(=O)(=O)C[NH] + Sc1c[c]ccc1; 101.9
C-S: CS(=O)(=O)CNc1c[c]ccc1 + [SH]; 87.9
C-H: [CH2]S(=O)(=O)CNc1cccc(S)c1 + [H]; 104.3
C-H: CS(=O)(=O)[CH]Nc1cccc(S)c1 + [H]; 88.0
N-H: CS(=O)(=O)C[N]c1cccc(S)c1 + [H]; 89.2
C-H: CS(=O)(=O)CNc1[c]ccc(S)c1 + [H]; 112.9
C-H: CS(=O)(=O)CNc1c[c]cc(S)c1 + [H]; 112.7
C-H: CS(=O)(=O)CNc1cc[c]c(S)c1 + [H]; 114.0
S-H: CS(=O)(=O)CNc1cccc([S])c1 + [H]; 80.8
C-H: CS(=O)(=O)CNc1[c]c(S)ccc1 + [H]; 112.3

**CS(=O)(=O)c1cccc(NCBr)c1**

C-S: [CH3] + O=[S](=O)c1cccc(NCBr)c1; 72.3
C-S: C[S](=O)=O + BrCNc1c[c]ccc1; 83.6
C-N: CS(=O)(=O)c1c[c]ccc1 + [NH]CBr; 104.7
C-N: CS(=O)(=O)c1cccc([NH])c1 + [CH2]Br; 78.1
C-Br: [CH2]Nc1cccc(S(C)(=O)=O)c1 + [Br]; 65.3
C-H: [CH2]S(=O)(=O)c1cccc(NCBr)c1 + [H]; 104.4
C-H: CS(=O)(=O)c1[c]ccc(NCBr)c1 + [H]; 115.8
C-H: CS(=O)(=O)c1c[c]cc(NCBr)c1 + [H]; 113.2
C-H: CS(=O)(=O)c1cc[c]c(NCBr)c1 + [H]; 113.6
N-H: CS(=O)(=O)c1cccc([N]CBr)c1 + [H]; 93.2
C-H: CS(=O)(=O)c1cccc(N[CH]Br)c1 + [H]; 96.8
C-H: CS(=O)(=O)c1[c]c(NCBr)ccc1 + [H]; 114.2

**CS(=O)(=O)c1cccc(NCC#N)c1**

C-S: [CH3] + N#CCNc1cccc([S](=O)=O)c1; 72.6
C-S: C[S](=O)=O + N#CCNc1c[c]ccc1; 83.9
C-N: CS(=O)(=O)c1c[c]ccc1 + N#CC[NH]; 102.7
C-N: CS(=O)(=O)c1cccc([NH])c1 + [CH2]C#N; 65.3
C-C: [CH2]Nc1cccc(S(C)(=O)=O)c1 + [C]#N; 108.9
C-H: [CH2]S(=O)(=O)c1cccc(NCC#N)c1 + [H]; 104.4
C-H: CS(=O)(=O)c1[c]ccc(NCC#N)c1 + [H]; 115.8
C-H: CS(=O)(=O)c1c[c]cc(NCC#N)c1 + [H]; 113.2
C-H: CS(=O)(=O)c1cc[c]c(NCC#N)c1 + [H]; 113.5
N-H: CS(=O)(=O)c1cccc([N]CC#N)c1 + [H]; 90.5
C-H: CS(=O)(=O)c1cccc(N[CH]C#N)c1 + [H]; 83.2
C-H: CS(=O)(=O)c1[c]c(NCC#N)ccc1 + [H]; 113.9

**CS(=O)(=O)c1cccc(NCC(F)(F)F)c1**

C-S: [CH3] + O=[S](=O)c1cccc(NCC(F)(F)F)c1; 72.1
C-S: C[S](=O)=O + FC(F)(F)CNc1c[c]ccc1; 83.8
C-N: CS(=O)(=O)c1c[c]ccc1 + [NH]CC(F)(F)F; 102.0
C-N: CS(=O)(=O)c1cccc([NH])c1 + [CH2]C(F)(F)F; 75.7
C-C: [CH2]Nc1cccc(S(C)(=O)=O)c1 + F[C](F)F; 90.1
C-F: CS(=O)(=O)c1cccc(NC[C](F)F)c1 + [F]; 127.2
C-H: [CH2]S(=O)(=O)c1cccc(NCC(F)(F)F)c1 + [H]; 104.4
C-H: CS(=O)(=O)c1[c]ccc(NCC(F)(F)F)c1 + [H]; 115.7
C-H: CS(=O)(=O)c1c[c]cc(NCC(F)(F)F)c1 + [H]; 113.1
C-H: CS(=O)(=O)c1cc[c]c(NCC(F)(F)F)c1 + [H]; 112.9
N-H: CS(=O)(=O)c1cccc([N]CC(F)(F)F)c1 + [H]; 89.9
C-H: CS(=O)(=O)c1cccc(N[CH]C(F)(F)F)c1 + [H]; 91.5
C-H: CS(=O)(=O)c1[c]c(NCC(F)(F)F)ccc1 + [H]; 113.9

**CS(=O)(=O)c1cccc(NCCO)c1**

C-S: [CH3] + O=[S](=O)c1cccc(NCCO)c1; 71.4
C-S: C[S](=O)=O + OCCNc1c[c]ccc1; 83.9
C-N: CS(=O)(=O)c1c[c]ccc1 + [NH]CCO; 101.5
C-N: CS(=O)(=O)c1cccc([NH])c1 + [CH2]CO; 76.8
C-C: [CH2]Nc1cccc(S(C)(=O)=O)c1 + [CH2]O; 79.5
C-O: [CH2]CNc1cccc(S(C)(=O)=O)c1 + [OH]; 95.6
C-H: [CH2]S(=O)(=O)c1cccc(NCCO)c1 + [H]; 104.3
C-H: CS(=O)(=O)c1[c]ccc(NCCO)c1 + [H]; 115.4
C-H: CS(=O)(=O)c1c[c]cc(NCCO)c1 + [H]; 112.8
C-H: CS(=O)(=O)c1cc[c]c(NCCO)c1 + [H]; 113.0
N-H: CS(=O)(=O)c1cccc([N]CCO)c1 + [H]; 89.6
C-H: CS(=O)(=O)c1cccc(N[CH]CO)c1 + [H]; 90.8
C-H: CS(=O)(=O)c1cccc(NC[CH]O)c1 + [H]; 94.4
O-H: CS(=O)(=O)c1cccc(NCC[O])c1 + [H]; 105.6
C-H: CS(=O)(=O)c1[c]c(NCCO)ccc1 + [H]; 113.9

**CS(=O)(=O)c1cccc(NCF)c1**

C-S: [CH3] + O=[S](=O)c1cccc(NCF)c1; 71.9
C-S: C[S](=O)=O + FCNc1c[c]ccc1; 83.3
C-N: CS(=O)(=O)c1c[c]ccc1 + [NH]CF; 102.9
C-N: CS(=O)(=O)c1cccc([NH])c1 + [CH2]F; 82.3
C-F: [CH2]Nc1cccc(S(C)(=O)=O)c1 + [F]; 109.1
C-H: [CH2]S(=O)(=O)c1cccc(NCF)c1 + [H]; 104.4
C-H: CS(=O)(=O)c1[c]ccc(NCF)c1 + [H]; 115.5
C-H: CS(=O)(=O)c1c[c]cc(NCF)c1 + [H]; 113.1
C-H: CS(=O)(=O)c1cc[c]c(NCF)c1 + [H]; 113.3
N-H: CS(=O)(=O)c1cccc([N]CF)c1 + [H]; 93.7
C-H: CS(=O)(=O)c1cccc(N[CH]F)c1 + [H]; 98.8
C-H: CS(=O)(=O)c1[c]c(NCF)ccc1 + [H]; 114.4

**CS(=O)(=O)c1cccc(NCS)c1**

C-S: [CH3] + O=[S](=O)c1cccc(NCS)c1; 71.8
C-S: C[S](=O)=O + SCNc1c[c]ccc1; 83.5
C-N: CS(=O)(=O)c1c[c]ccc1 + [NH]CS; 102.1
C-N: CS(=O)(=O)c1cccc([NH])c1 + [CH2]S; 70.0
C-S: [CH2]Nc1cccc(S(C)(=O)=O)c1 + [SH]; 67.1
C-H: [CH2]S(=O)(=O)c1cccc(NCS)c1 + [H]; 104.3
C-H: CS(=O)(=O)c1[c]ccc(NCS)c1 + [H]; 115.5
C-H: CS(=O)(=O)c1c[c]cc(NCS)c1 + [H]; 113.0
C-H: CS(=O)(=O)c1cc[c]c(NCS)c1 + [H]; 112.8
N-H: CS(=O)(=O)c1cccc([N]CS)c1 + [H]; 91.5
C-H: CS(=O)(=O)c1cccc(N[CH]S)c1 + [H]; 89.7
S-H: CS(=O)(=O)c1cccc(NC[S])c1 + [H]; 87.8
C-H: CS(=O)(=O)c1[c]c(NCS)ccc1 + [H]; 113.6

**CS(=O)(=O)c1cccc(NC[N+](=O)[O-])c1**

C-S: [CH3] + O=[N+]([O-])CNc1cccc([S](=O)=O)c1; 72.4
C-S: C[S](=O)=O + O=[N+]([O-])CNc1c[c]ccc1; 83.3
C-N: CS(=O)(=O)c1c[c]ccc1 + [NH]C[N+](=O)[O-]; 102.4
C-N: CS(=O)(=O)c1cccc([NH])c1 + [CH2][N+](=O)[O-]; 77.3
C-H: [CH2]S(=O)(=O)c1cccc(NC[N+](=O)[O-])c1 + [H]; 104.4
C-H: CS(=O)(=O)c1[c]ccc(NC[N+](=O)[O-])c1 + [H]; 115.8
C-H: CS(=O)(=O)c1c[c]cc(NC[N+](=O)[O-])c1 + [H]; 113.3
C-H: CS(=O)(=O)c1cc[c]c(NC[N+](=O)[O-])c1 + [H]; 113.1
N-H: CS(=O)(=O)c1cccc([N]C[N+](=O)[O-])c1 + [H]; 94.6
C-H: CS(=O)(=O)c1cccc(N[CH][N+](=O)[O-])c1 + [H]; 84.5
C-H: CS(=O)(=O)c1[c]c(NC[N+](=O)[O-])ccc1 + [H]; 114.0
C-N: [CH2]Nc1cccc(S(C)(=O)=O)c1 + O=[N+][O-]; 54.4